Proton affinities of O=C(Br)c1nnon1, computed (gas phase, 298.15 K, from a machine-learned potential, ±1.9 kJ/mol)

ion formed: atom, proton affinity (kJ/mol)
O=C(Br)c1non[nH+]1: N, 713
[OH+]=C(Br)c1nnon1: O, 700
O=C(Br)c1nno[nH+]1: N, 691
O=C(Br)c1n[nH+]on1: N, 662